Electron affinities of radicals (computed, gas phase, 298.15 K, machine-learned potential, ±0.6 kcal/mol)

radical: anion; electron affinity (kcal/mol)
[CH2]C(=O)OC1CCCCC1C(C)(C)C: [CH2-]C(=O)OC1CCCCC1C(C)(C)C; 44.3